# Computed bond strengths of CSc1cncc(O)c1 (isolated molecules, 298.15 K, from a machine-learned potential, ±2 kJ/mol)

bond: radicals formed | bond dissociation enthalpy (kJ/mol)
- C-H: CSc1[c]c(O)cnc1 + [H] (hydrogen atom) | 474
- C-O: CSc1c[c]cnc1 + [OH] (hydroxyl radical) | 466
- C-H: CSc1[c]ncc(O)c1 + [H] (hydrogen atom) | 450
- C-H: CSc1cn[c]c(O)c1 + [H] (hydrogen atom) | 447
- C-H: [CH2]Sc1cncc(O)c1 + [H] (hydrogen atom) | 394
- O-H: CSc1cncc([O])c1 + [H] (hydrogen atom) | 365
- C-S: C[S] + Oc1c[c]cnc1 | 361
- C-S: [CH3] (methyl radical) + Oc1cncc([S])c1 | 284